**Acidities (computed, gas phase, 298.15 K, from a machine-learned potential, ±0.5 kcal/mol)**

CC(=O)OC1CC(Cc2ccccc2)CO1:

| ion formed | atom | deprotonation enthalpy (kcal/mol) |
| --- | --- | --- |
| [CH2-]C(=O)OC1CC(Cc2ccccc2)CO1 | C | 364.1 |

CC(=O)OC1CC(Cl)CO1:

| ion formed | atom | deprotonation enthalpy (kcal/mol) |
| --- | --- | --- |
| [CH2-]C(=O)OC1CC(Cl)CO1 | C | 363.5 |

CC(=O)OC1CC(O)CO1:

| ion formed | atom | deprotonation enthalpy (kcal/mol) |
| --- | --- | --- |
| [CH2-]C(=O)OC1CC(O)CO1 | C | 362.2 |
| CC(=O)OC1CC([O-])CO1 | O | 366.3 |

CC(=O)OC1CC(c2ccccc2)CO1:

| ion formed | atom | deprotonation enthalpy (kcal/mol) |
| --- | --- | --- |
| [CH2-]C(=O)OC1CC(c2ccccc2)CO1 | C | 366.8 |

CC(=O)OC1CCOC1:

| ion formed | atom | deprotonation enthalpy (kcal/mol) |
| --- | --- | --- |
| [CH2-]C(=O)OC1CCOC1 | C | 367.9 |

CC(=O)OC1COC(Br)C1:

| ion formed | atom | deprotonation enthalpy (kcal/mol) |
| --- | --- | --- |
| [CH2-]C(=O)OC1COC(Br)C1 | C | 362.2 |

CC(=O)OC1COC(C#N)C1:

| ion formed | atom | deprotonation enthalpy (kcal/mol) |
| --- | --- | --- |
| [CH2-]C(=O)OC1COC(C#N)C1 | C | 360.0 |
| CC(=O)OC1CO[C-](C#N)C1 | C | 370.4 |

CC(=O)OC1COC(C(=O)O)C1:

| ion formed | atom | deprotonation enthalpy (kcal/mol) |
| --- | --- | --- |
| CC(=O)OC1COC(C(=O)[O-])C1 | O | 338.2 |
| [CH2-]C(=O)OC1COC(C(=O)O)C1 | C | 359.6 |
| CC(=O)OC1CO[C-](C(=O)O)C1 | C | 366.9 |

CC(=O)OC1COC(C(C)=O)C1:

| ion formed | atom | deprotonation enthalpy (kcal/mol) |
| --- | --- | --- |
| [CH2-]C(=O)C1CC(OC(C)=O)CO1 | C | 360.9 |
| [CH2-]C(=O)OC1COC(C(C)=O)C1 | C | 362.4 |
| CC(=O)OC1CO[C-](C(C)=O)C1 | C | 366.8 |

CC(=O)OC1COC(C(C)C)C1:

| ion formed | atom | deprotonation enthalpy (kcal/mol) |
| --- | --- | --- |
| [CH2-]C(=O)OC1COC(C(C)C)C1 | C | 367.7 |

CC(=O)OC1COC(C=O)C1:

| ion formed | atom | deprotonation enthalpy (kcal/mol) |
| --- | --- | --- |
| CC(=O)OC1CO[C-](C=O)C1 | C | 362.8 |
| [CH2-]C(=O)OC1COC(C=O)C1 | C | 364.1 |

CC(=O)OC1COC(C=[N+]=[N-])C1:

| ion formed | atom | deprotonation enthalpy (kcal/mol) |
| --- | --- | --- |
| [CH2-]C(=O)OC1COC(C=[N+]=[N-])C1 | C | 364.9 |